**Calculated electron affinities of radicals (isolated molecules, 298.15 K, from a machine-learned potential, ±0.5 kcal/mol)**

| radical | anion | electron affinity (kcal/mol) |
| --- | --- | --- |
| [CH2]C(=O)NC(C)CCC(N)=O | [CH2-]C(=O)NC(C)CCC(N)=O | 46.2 |
| CC(=O)[N]C(C)CCC(N)=O | CC(=O)[N-]C(C)CCC(N)=O | 78.4 |
| CC(=O)NC(C)C[CH]C(N)=O | CC(=O)NC(C)C[CH-]C(N)=O | 49.3 |
| CC(=O)NC(C)CCC([NH])=O | CC(=O)NC(C)CCC([NH-])=O | 79.5 |
| [CH2]C(=O)OC(=C)C1CO1 | C=C(OC([CH2-])=O)C1CO1 | 49.9 |